Enthalpies of homolysis of CC(C)COc1nnnc(CN)c1CC(O)CO, computed (gas phase, 298.15 K, some bonds left out, from a machine-learned potential, ±3 kJ/mol):

| bond | radicals formed | enthalpy of homolysis (kJ/mol) |
| --- | --- | --- |
| O-H | CC(C)COc1nnnc(CN)c1CC([O])CO + hydrogen atom, [H] | 454 |
| C-C | CC(C)COc1[c]c(CN)nnn1 + [CH2]C(O)CO | 442 |
| C-O | CC(C)C[O] + NCc1nnn[c]c1CC(O)CO | 440 |
| O-H | CC(C)COc1nnnc(CN)c1CC(O)C[O] + hydrogen atom, [H] | 434 |
| N-H | CC(C)COc1nnnc(C[NH])c1CC(O)CO + hydrogen atom, [H] | 424 |
| C-H | [CH2]C(C)COc1nnnc(CN)c1CC(O)CO + hydrogen atom, [H] | 421 |
| C-H | CC(C)[CH]Oc1nnnc(CN)c1CC(O)CO + hydrogen atom, [H] | 409 |
| C-O | CC(C)COc1nnnc(CN)c1C[CH]CO + hydroxyl radical, [OH] | 404 |
| C-H | CC(C)COc1nnnc(CN)c1CC(O)[CH]O + hydrogen atom, [H] | 403 |
| C-H | C[C](C)COc1nnnc(CN)c1CC(O)CO + hydrogen atom, [H] | 402 |
| C-C | CC(C)COc1nnn[c]c1CC(O)CO + [CH2]N | 400 |
| C-O | [CH2]C(O)Cc1c(CN)nnnc1OCC(C)C + hydroxyl radical, [OH] | 394 |
| C-H | CC(C)COc1nnnc(CN)c1C[C](O)CO + hydrogen atom, [H] | 392 |
| C-H | CC(C)COc1nnnc(CN)c1[CH]C(O)CO + hydrogen atom, [H] | 375 |
| C-C | isopropyl radical, C[CH]C + [CH2]Oc1nnnc(CN)c1CC(O)CO | 371 |
| C-C | CC(C)COc1nnnc(CN)c1C[CH]O + [CH2]O | 341 |
| C-N | [CH2]c1nnnc(OCC(C)C)c1CC(O)CO + amino radical, [NH2] | 325 |
| C-H | CC(C)COc1nnnc([CH]N)c1CC(O)CO + hydrogen atom, [H] | 319 |
| C-O | [CH2]C(C)C + NCc1nnnc([O])c1CC(O)CO | 319 |
| C-C | [CH2]c1c(CN)nnnc1OCC(C)C + O[CH]CO | 316 |